Dissociation curves (calculated, gas phase, molecules kept rigid in the shapes that they have in contact, zero with the same shapes far apart, ±0.4 kJ/mol)

CP(C)CC=N and Nc1ccccc1, N···H:

distance (Å): energy (kJ/mol)
- 1.75: -19.9
- 1.95: -31.0
- 2.15: -33.5
- 2.35: -32.0
- 2.55: -28.9
- 2.85: -23.4
- 3.15: -18.4
- 3.65: -12.0
- 4.15: -7.7
- 5.15: -3.4
- 6.15: -1.7
- 8.15: -0.6

O=[N+]([O-])C1=CC1 and CNC, H···N:

- 1.76: -12.8
- 1.96: -24.3
- 2.16: -26.9
- 2.36: -25.4
- 2.56: -22.4
- 2.86: -17.5
- 3.16: -13.2
- 3.66: -8.2
- 4.16: -5.2
- 5.16: -2.4
- 6.16: -1.3
- 8.16: -0.5

COC/C=C/O and O, O···H:

- 1.49: -9.2
- 1.69: -26.5
- 1.89: -30.2
- 2.09: -28.3
- 2.29: -24.5
- 2.59: -18.6
- 2.89: -13.7
- 3.39: -8.3
- 3.89: -5.2
- 4.89: -2.4
- 5.89: -1.2
- 7.89: -0.4